A relaxed molecule: computed positions (Å); atoms in the order of the SMILES, hydrogens last

atom x y z
F1 -3.015 2.517 3.121
C2 -1.849 2.851 2.530
C3 -0.910 1.974 2.313
C4 0.060 1.122 2.074
C5 0.202 0.328 0.845
C6 -0.699 0.449 -0.216
C7 -0.543 -0.315 -1.361
C8 0.518 -1.214 -1.453
C9 0.719 -2.017 -2.702
F10 1.611 -1.440 -3.522
F11 1.181 -3.244 -2.435
F12 -0.413 -2.159 -3.397
C13 1.421 -1.344 -0.406
C14 1.261 -0.574 0.737
H15 -1.796 3.897 2.271
H16 0.820 0.975 2.835
H17 -1.526 1.141 -0.135
H18 -1.244 -0.224 -2.176
H19 2.238 -2.047 -0.480
H20 1.961 -0.675 1.556

Bonds of each atom but hydrogen, with their lengths:
F1: C2 1.349
C2: F1 1.349, C3 1.303, H15 1.079
C3: C2 1.303, C4 1.313
C4: C3 1.313, C5 1.470, H16 1.086
C5: C4 1.470, C6 1.397, C14 1.395
C6: C5 1.397, C7 1.385, H17 1.081
C7: C6 1.385, C8 1.394, H18 1.079
C8: C7 1.394, C9 1.498, C13 1.389
C9: C8 1.498, F10 1.342, F11 1.338, F12 1.336
F10: C9 1.342
F11: C9 1.338
F12: C9 1.336
C13: C8 1.389, C14 1.387, H19 1.080
C14: C5 1.395, C13 1.387, H20 1.082

Double bonds: C2=C3, C3=C4
Aromatic bonds: C5:C6, C5:C14, C6:C7, C7:C8, C8:C13, C13:C14

SMILES: FC=C=Cc1ccc(C(F)(F)F)cc1